Bonds broken and formed, calculated (isolated molecules, 298.15 K, bond dissociation enthalpies in kcal/mol, machine-learned potential, ±0.5 kcal/mol):

C#CCSCC(F)(F)F + Cl -> FC(F)(F)CCl + C#CCS: ΔH 9.3 kcal/mol
  broken: C-S in C#CCSCC(F)(F)F 76.5, Cl-H in Cl 103.0
  formed: C-Cl in FC(F)(F)CCl 82.6, S-H in C#CCS 87.6